Computed enthalpies of isomers (isolated molecules, 298.15 K)

**C4H7BrO2Si (±0.8 kJ/mol)**

{"isomer": "O=C1OC[C@H]([SiH3])[C@@H]1Br", "delta_h_relative_to_the_lowest_isomer_listed_kj_per_mol": 0}
{"isomer": "O=C1OC[C@H]([SiH3])[C@H]1Br", "delta_h_relative_to_the_lowest_isomer_listed_kj_per_mol": 2}

**C7H11N3O (±2 kJ/mol)**

{"isomer": "CC(=O)NN1CC[C@H](C#N)C1", "delta_h_relative_to_the_lowest_isomer_listed_kj_per_mol": 170}
{"isomer": "CC(=O)N[C@H]1CCN(C#N)C1", "delta_h_relative_to_the_lowest_isomer_listed_kj_per_mol": 108}
{"isomer": "CCc1c[nH]c(NC(C)=O)n1", "delta_h_relative_to_the_lowest_isomer_listed_kj_per_mol": 0}
{"isomer": "C=CCC[C@H](C)C(=O)N=[N+]=[N-]", "delta_h_relative_to_the_lowest_isomer_listed_kj_per_mol": 270}